## Calculated enthalpies of homolysis (isolated molecules, 298.15 K, some bonds left out, ±0.5 kcal/mol)

### CS(=O)(=O)COC=Cc1ccc(N)cc1

| bond | radicals formed | enthalpy of homolysis (kcal/mol) |
| --- | --- | --- |
| C-S | [CH3] (methyl radical) + Nc1ccc(C=COC[S](=O)=O)cc1 | 71.9 |
| C-S | C[S](=O)=O + [CH2]OC=Cc1ccc(N)cc1 | 66.8 |
| C-O | [CH2]S(C)(=O)=O + Nc1ccc(C=C[O])cc1 | 53.9 |
| C-O | CS(=O)(=O)C[O] + [CH]=Cc1ccc(N)cc1 | 101.0 |
| C-C | [CH]=COCS(C)(=O)=O + Nc1cc[c]cc1 | 119.8 |
| C-N | CS(=O)(=O)COC=Cc1cc[c]cc1 + [NH2] (amino radical) | 104.6 |
| C-H | [CH2]S(=O)(=O)COC=Cc1ccc(N)cc1 + [H] (hydrogen atom) | 104.9 |
| C-H | CS(=O)(=O)[CH]OC=Cc1ccc(N)cc1 + [H] (hydrogen atom) | 97.3 |
| C-H | CS(=O)(=O)CO[C]=Cc1ccc(N)cc1 + [H] (hydrogen atom) | 109.1 |
| C-H | CS(=O)(=O)COC=[C]c1ccc(N)cc1 + [H] (hydrogen atom) | 104.5 |
| C-H | CS(=O)(=O)COC=Cc1[c]cc(N)cc1 + [H] (hydrogen atom) | 112.8 |
| C-H | CS(=O)(=O)COC=Cc1c[c]c(N)cc1 + [H] (hydrogen atom) | 113.3 |
| N-H | CS(=O)(=O)COC=Cc1ccc([NH])cc1 + [H] (hydrogen atom) | 88.9 |

### CS(=O)C=COCc1ccc(Cl)cc1

| bond | radicals formed | enthalpy of homolysis (kcal/mol) |
| --- | --- | --- |
| C-S | [CH3] (methyl radical) + O=[S]C=COCc1ccc(Cl)cc1 | 51.1 |
| C-S | C[S]=O + [CH]=COCc1ccc(Cl)cc1 | 66.2 |
| C-O | [CH]=CS(C)=O + [O]Cc1ccc(Cl)cc1 | 100.6 |
| C-O | CS(=O)C=C[O] + [CH2]c1ccc(Cl)cc1 | 52.9 |
| C-C | [CH2]OC=CS(C)=O + Clc1cc[c]cc1 | 102.2 |
| C-Cl | CS(=O)C=COCc1cc[c]cc1 + [Cl] (chlorine atom) | 97.0 |
| C-H | [CH2]S(=O)C=COCc1ccc(Cl)cc1 + [H] (hydrogen atom) | 102.0 |
| C-H | CS(=O)[C]=COCc1ccc(Cl)cc1 + [H] (hydrogen atom) | 106.7 |
| C-H | CS(=O)C=[C]OCc1ccc(Cl)cc1 + [H] (hydrogen atom) | 108.7 |
| C-H | CS(=O)C=CO[CH]c1ccc(Cl)cc1 + [H] (hydrogen atom) | 86.1 |
| C-H | CS(=O)C=COCc1[c]cc(Cl)cc1 + [H] (hydrogen atom) | 112.8 |
| C-H | CS(=O)C=COCc1c[c]c(Cl)cc1 + [H] (hydrogen atom) | 114.5 |

### CS(=O)C=COCc1ccc([N+](=O)[O-])cc1

| bond | radicals formed | enthalpy of homolysis (kcal/mol) |
| --- | --- | --- |
| C-S | [CH3] (methyl radical) + O=[S]C=COCc1ccc([N+](=O)[O-])cc1 | 51.0 |
| C-S | C[S]=O + [CH]=COCc1ccc([N+](=O)[O-])cc1 | 65.5 |
| C-O | [CH]=CS(C)=O + [O]Cc1ccc([N+](=O)[O-])cc1 | 100.0 |
| C-O | CS(=O)C=C[O] + [CH2]c1ccc([N+](=O)[O-])cc1 | 51.6 |
| C-C | [CH2]OC=CS(C)=O + O=[N+]([O-])c1cc[c]cc1 | 101.5 |
| C-H | [CH2]S(=O)C=COCc1ccc([N+](=O)[O-])cc1 + [H] (hydrogen atom) | 101.9 |
| C-H | CS(=O)[C]=COCc1ccc([N+](=O)[O-])cc1 + [H] (hydrogen atom) | 106.4 |
| C-H | CS(=O)C=[C]OCc1ccc([N+](=O)[O-])cc1 + [H] (hydrogen atom) | 106.8 |
| C-H | CS(=O)C=CO[CH]c1ccc([N+](=O)[O-])cc1 + [H] (hydrogen atom) | 83.8 |
| C-H | CS(=O)C=COCc1[c]cc([N+](=O)[O-])cc1 + [H] (hydrogen atom) | 113.3 |
| C-H | CS(=O)C=COCc1c[c]c([N+](=O)[O-])cc1 + [H] (hydrogen atom) | 115.4 |
| C-N | CS(=O)C=COCc1cc[c]cc1 + O=[N+][O-] | 73.0 |

### CS(=O)COC=CC1CC1

| bond | radicals formed | enthalpy of homolysis (kcal/mol) |
| --- | --- | --- |
| C-S | [CH3] (methyl radical) + O=[S]COC=CC1CC1 | 55.6 |
| C-S | C[S]=O + [CH2]OC=CC1CC1 | 49.5 |
| C-O | [CH2]S(C)=O + [O]C=CC1CC1 | 56.5 |
| C-C | [CH]=COCS(C)=O + [CH]1CC1 | 112.3 |
| C-H | [CH2]S(=O)COC=CC1CC1 + [H] (hydrogen atom) | 102.3 |
| C-H | CS(=O)[CH]OC=CC1CC1 + [H] (hydrogen atom) | 95.9 |
| C-H | CS(=O)CO[C]=CC1CC1 + [H] (hydrogen atom) | 110.6 |
| C-H | CS(=O)COC=[C]C1CC1 + [H] (hydrogen atom) | 107.9 |
| C-H | CS(=O)COC=C[C]1CC1 + [H] (hydrogen atom) | 95.3 |
| C-H | CS(=O)COC=CC1[CH]C1 + [H] (hydrogen atom) | 109.4 |

### CS(=O)COC=CCC(=O)O

| bond | radicals formed | enthalpy of homolysis (kcal/mol) |
| --- | --- | --- |
| C-S | [CH3] (methyl radical) + O=[S]COC=CCC(=O)O | 58.5 |
| C-S | C[S]=O + [CH2]OC=CCC(=O)O | 51.9 |
| C-O | [CH2]S(C)=O + [O]C=CCC(=O)O | 62.0 |
| C-C | [CH]=COCS(C)=O + [CH2]C(=O)O | 101.1 |
| C-C | [CH2]C=COCS(C)=O + O=[C]O | 78.8 |
| C-O | CS(=O)COC=CC[C]=O + [OH] (hydroxyl radical) | 112.0 |
| C-H | [CH2]S(=O)COC=CCC(=O)O + [H] (hydrogen atom) | 103.0 |
| C-H | CS(=O)[CH]OC=CCC(=O)O + [H] (hydrogen atom) | 93.8 |
| C-H | CS(=O)CO[C]=CCC(=O)O + [H] (hydrogen atom) | 108.5 |
| C-H | CS(=O)COC=[C]CC(=O)O + [H] (hydrogen atom) | 111.2 |
| C-H | CS(=O)COC=C[CH]C(=O)O + [H] (hydrogen atom) | 84.2 |

### CS(=O)COC=CCF

| bond | radicals formed | enthalpy of homolysis (kcal/mol) |
| --- | --- | --- |
| C-S | [CH3] (methyl radical) + O=[S]COC=CCF | 55.5 |
| C-S | C[S]=O + [CH2]OC=CCF | 49.2 |
| C-O | [CH2]S(C)=O + [O]C=CCF | 60.7 |
| C-C | [CH]=COCS(C)=O + [CH2]F | 103.8 |
| C-F | [CH2]C=COCS(C)=O + [F] (fluorine atom) | 95.7 |
| C-H | [CH2]S(=O)COC=CCF + [H] (hydrogen atom) | 101.4 |
| C-H | CS(=O)[CH]OC=CCF + [H] (hydrogen atom) | 97.3 |
| C-H | CS(=O)CO[C]=CCF + [H] (hydrogen atom) | 110.0 |
| C-H | CS(=O)COC=[C]CF + [H] (hydrogen atom) | 111.6 |
| C-H | CS(=O)COC=C[CH]F + [H] (hydrogen atom) | 84.8 |

### CSC=COCC(F)(F)F

| bond | radicals formed | enthalpy of homolysis (kcal/mol) |
| --- | --- | --- |
| C-S | [CH3] (methyl radical) + FC(F)(F)COC=C[S] | 63.6 |
| C-S | C[S] + [CH]=COCC(F)(F)F | 84.8 |
| C-O | [CH]=CSC + [O]CC(F)(F)F | 99.9 |
| C-O | CSC=C[O] + [CH2]C(F)(F)F | 53.7 |
| C-C | [CH2]OC=CSC + F[C](F)F | 95.5 |
| C-F | CSC=COC[C](F)F + [F] (fluorine atom) | 127.3 |
| C-H | [CH2]SC=COCC(F)(F)F + [H] (hydrogen atom) | 94.4 |
| C-H | CS[C]=COCC(F)(F)F + [H] (hydrogen atom) | 101.1 |
| C-H | CSC=[C]OCC(F)(F)F + [H] (hydrogen atom) | 109.9 |
| C-H | CSC=CO[CH]C(F)(F)F + [H] (hydrogen atom) | 98.1 |

### CSC=COCC=O

| bond | radicals formed | enthalpy of homolysis (kcal/mol) |
| --- | --- | --- |
| C-S | [CH3] (methyl radical) + O=CCOC=C[S] | 63.3 |
| C-S | C[S] + [CH]=COCC=O | 85.1 |
| C-O | [CH]=CSC + [O]CC=O | 99.9 |
| C-O | CSC=C[O] + [CH2]C=O | 45.7 |
| C-C | [CH2]OC=CSC + [CH]=O (formyl radical) | 79.9 |
| C-H | [CH2]SC=COCC=O + [H] (hydrogen atom) | 94.3 |
| C-H | CS[C]=COCC=O + [H] (hydrogen atom) | 101.0 |
| C-H | CSC=[C]OCC=O + [H] (hydrogen atom) | 109.1 |
| C-H | CSC=CO[CH]C=O + [H] (hydrogen atom) | 85.5 |
| C-H | CSC=COC[C]=O + [H] (hydrogen atom) | 89.9 |